**Bond lengths and angles (calculated, gas phase, atoms numbered as in the SMILES, hydrogens last)**

N=C(CCO)CC(F)F

| bond | length (Å) |
| --- | --- |
| N1=C2 | 1.273 |
| C2-C3 | 1.502 |
| C3-C4 | 1.529 |
| C4-O5 | 1.412 |
| C2-C6 | 1.514 |
| C6-C7 | 1.505 |
| C7-F8 | 1.355 |
| C7-F9 | 1.373 |

| angle | value (degrees) |
| --- | --- |
| N1-C2-C3 | 125.5 |
| N1-C2-C6 | 116.9 |
| C3-C2-C6 | 117.5 |
| C2-C3-C4 | 111.5 |
| C3-C4-O5 | 112.0 |
| C2-C6-C7 | 110.3 |
| C6-C7-F8 | 110.3 |
| C6-C7-F9 | 109.2 |
| F8-C7-F9 | 106.5 |

C=CC/C(=N/O)OC(F)(F)F

| bond | length (Å) |
| --- | --- |
| C1=C2 | 1.330 |
| C2-C3 | 1.503 |
| C3-C4 | 1.496 |
| C4=N5 | 1.271 |
| N5-O6 | 1.390 |
| C4-O7 | 1.383 |
| O7-C8 | 1.350 |
| C8-F9 | 1.317 |
| C8-F10 | 1.333 |
| C8-F11 | 1.332 |

| angle | value (degrees) |
| --- | --- |
| C1-C2-C3 | 124.0 |
| C2-C3-C4 | 111.9 |
| C3-C4-N5 | 119.7 |
| C3-C4-O7 | 120.4 |
| N5-C4-O7 | 119.6 |
| C4-N5-O6 | 112.7 |
| C4-O7-C8 | 118.4 |
| O7-C8-F9 | 107.8 |
| O7-C8-F10 | 112.7 |
| O7-C8-F11 | 111.9 |
| F9-C8-F10 | 108.0 |
| F9-C8-F11 | 109.1 |
| F10-C8-F11 | 107.2 |

COC(=O)c1ccnnc1CN

| bond | length (Å) |
| --- | --- |
| C1-O2 | 1.435 |
| O2-C3 | 1.338 |
| C3=O4 | 1.206 |
| C3-C5 | 1.490 |
| C5:C6 | 1.380 |
| C6:C7 | 1.390 |
| C7:N8 | 1.329 |
| N8:N9 | 1.330 |
| N9:C10 | 1.338 |
| C10-C11 | 1.510 |
| C11-N12 | 1.457 |
| C10:C5 | 1.408 |

| angle | value (degrees) |
| --- | --- |
| C1-O2-C3 | 114.4 |
| O2-C3-O4 | 123.5 |
| O2-C3-C5 | 111.6 |
| O4-C3-C5 | 124.9 |
| C3-C5-C6 | 120.5 |
| C3-C5-C10 | 122.0 |
| C6-C5-C10 | 117.4 |
| C5-C6-C7 | 117.5 |
| C6-C7-N8 | 123.2 |
| C7-N8-N9 | 119.3 |
| N8-N9-C10 | 121.1 |
| N9-C10-C11 | 114.0 |
| N9-C10-C5 | 121.4 |
| C11-C10-C5 | 124.7 |

C=C(C)N[C@H](C(=O)O)c1ccccc1

| bond | length (Å) |
| --- | --- |
| C1=C2 | 1.342 |
| C2-C3 | 1.498 |
| C2-N4 | 1.388 |
| N4-C5 | 1.435 |
| C5-C6 | 1.518 |
| C6=O7 | 1.203 |
| C6-O8 | 1.341 |
| C5-C9 | 1.521 |
| C9:C10 | 1.391 |
| C10:C11 | 1.390 |
| C11:C12 | 1.391 |
| C12:C13 | 1.391 |
| C13:C14 | 1.390 |
| C14:C9 | 1.391 |

| angle | value (degrees) |
| --- | --- |
| C1-C2-C3 | 122.7 |
| C1-C2-N4 | 124.0 |
| C3-C2-N4 | 113.4 |
| C2-N4-C5 | 120.0 |
| N4-C5-C6 | 107.8 |
| N4-C5-C9 | 113.4 |
| C6-C5-C9 | 110.0 |
| C5-C6-O7 | 124.9 |
| C5-C6-O8 | 111.7 |
| O7-C6-O8 | 123.3 |
| C5-C9-C10 | 120.1 |
| C5-C9-C14 | 120.3 |
| C10-C9-C14 | 119.6 |
| C9-C10-C11 | 120.1 |

O=C1[C@H](Cl)CC[C@H]1c1ccc(Cl)cc1

| bond | length (Å) |
| --- | --- |
| O1=C2 | 1.201 |
| C2-C3 | 1.532 |
| C3-Cl4 | 1.793 |
| C3-C5 | 1.516 |
| C5-C6 | 1.536 |
| C6-C7 | 1.531 |
| C7-C8 | 1.516 |
| C8:C9 | 1.393 |
| C9:C10 | 1.392 |
| C10:C11 | 1.385 |
| C11-Cl12 | 1.731 |
| C11:C13 | 1.389 |
| C13:C14 | 1.387 |
| C7-C2 | 1.539 |
| C14:C8 | 1.398 |

| angle | value (degrees) |
| --- | --- |
| O1-C2-C3 | 125.2 |
| O1-C2-C7 | 126.1 |
| C3-C2-C7 | 108.7 |
| C2-C3-Cl4 | 106.2 |
| C2-C3-C5 | 104.0 |
| Cl4-C3-C5 | 110.8 |
| C3-C5-C6 | 103.7 |
| C5-C6-C7 | 104.8 |
| C6-C7-C8 | 116.4 |
| C6-C7-C2 | 103.7 |
| C8-C7-C2 | 108.6 |
| C7-C8-C9 | 123.0 |
| C7-C8-C14 | 118.5 |
| C9-C8-C14 | 118.5 |